**Geometry and vibrations, calculated (gas phase, Å, at the energy minimum)**

CSc1ccc([Si](C)(C)[C@H](CO)CCO)o1, C11H20O3SSi

Vibrational wavenumbers, cm⁻¹: 18, 30, 39, 58, 67, 80, 105, 123, 132, 145, 152, 164, 168, 176, 198, 204, 218, 256, 262, 300, 307, 333, 351, 373, 396, 480, 486, 520, 608, 638, 647, 669, 693, 701, 718, 759, 796, 814, 817, 850, 862, 877, 884, 938, 947, 956, 977, 991, 998, 1027, 1047, 1089, 1112, 1120, 1135, 1153, 1159, 1207, 1212, 1247, 1275, 1289, 1294, 1296, 1337, 1348, 1359, 1381, 1408, 1445, 1449, 1459, 1463, 1467, 1473, 1475, 1479, 1492, 1502, 1522, 1545, 1593, 3000, 3014, 3016, 3028, 3031, 3036, 3053, 3058, 3084, 3087, 3112, 3113, 3116, 3118, 3151, 3156, 3248, 3270, 3771, 3859
Zero-point energy: 780.3 kJ/mol
Entropy at 298.15 K (vibrations below 60 cm^-1 counted as 60): 621.0 J/(mol K)
Rotational constants (GHz): 0.571, 0.279, 0.231

36
CSc1ccc([Si](C)(C)[C@H](CO)CCO)o1
H 1.35 4.28 2.18
H 2.20 1.46 0.42
H -0.68 3.78 1.15
C -2.42 -1.76 -1.87
H 1.35 0.96 2.58
H -0.36 -0.94 1.40
H 1.91 -0.53 1.86
O -0.14 -0.29 2.08
C -0.37 -1.03 -1.30
C -1.31 -0.98 -2.29
C 1.23 0.94 0.43
H 2.27 -2.21 0.06
H -3.84 -2.71 2.56
C 1.14 0.25 1.79
H -0.18 2.54 2.32
C -2.11 -2.25 -0.63
C 2.57 -1.55 -0.76
C 0.09 3.03 1.38
C -3.32 -2.13 1.79
H -3.96 -1.34 1.44
O 1.37 3.63 1.47
H -1.21 -0.45 -3.22
H 1.72 0.06 -3.47
H 0.29 2.54 -0.68
H -0.85 1.53 0.20
H 2.61 1.26 -2.52
H 2.69 -2.17 -1.65
O -0.85 -1.82 -0.28
S -2.96 -3.30 0.45
C 1.66 0.73 -2.61
Si 1.30 -0.22 -1.05
H -2.41 -1.73 2.22
H 3.54 -1.12 -0.50
H -3.35 -1.94 -2.38
H 0.89 1.47 -2.82
C 0.13 2.01 0.26

C1CC[C@H]2CCCOC[C@H]3CCNC[C@]23CC1, C15H27NO

Vibrational wavenumbers, cm⁻¹: 70, 113, 136, 158, 197, 221, 222, 241, 250, 272, 278, 312, 324, 340, 353, 384, 395, 422, 461, 469, 490, 504, 525, 569, 601, 652, 690, 770, 796, 802, 821, 836, 859, 868, 894, 901, 916, 927, 954, 960, 978, 989, 1004, 1011, 1032, 1059, 1061, 1080, 1099, 1107, 1119, 1134, 1140, 1156, 1175, 1180, 1185, 1190, 1210, 1231, 1240, 1252, 1267, 1270, 1279, 1307, 1312, 1321, 1324, 1330, 1340, 1344, 1354, 1373, 1381, 1384, 1387, 1394, 1395, 1399, 1403, 1406, 1413, 1419, 1426, 1430, 1482, 1484, 1486, 1489, 1491, 1492, 1499, 1502, 1504, 1507, 1513, 1516, 1520, 2918, 2922, 2963, 2979, 2986, 3003, 3011, 3019, 3024, 3029, 3030, 3040, 3041, 3050, 3054, 3055, 3059, 3069, 3072, 3076, 3079, 3086, 3087, 3097, 3106, 3118, 3539
Zero-point energy: 1078.1 kJ/mol
Entropy at 298.15 K (vibrations below 60 cm^-1 counted as 60): 490.8 J/(mol K)
Rotational constants (GHz): 0.562, 0.512, 0.354

44
C1CC[C@H]2CCCOC[C@H]3CCNC[C@]23CC1
H -0.54 -2.62 3.14
C -0.87 -1.98 2.32
H 2.72 0.74 -1.62
C 2.94 0.29 0.91
H 0.92 1.52 -3.21
H -2.67 -1.42 0.25
C -1.75 1.01 -0.52
H 3.04 -0.32 1.80
H 2.74 2.07 2.01
H -0.98 2.79 -2.36
H 0.21 2.38 1.32
H 1.87 -0.76 -1.98
H 2.27 2.23 0.35
H 0.76 1.80 -0.82
C -1.35 -2.85 1.18
H 0.66 1.48 2.73
H -3.05 1.53 -2.00
C 0.27 -1.03 1.96
H -2.27 -2.79 -0.74
C -1.16 1.76 -2.72
C -0.49 0.15 -0.31
C 0.14 0.99 -2.66
H -1.52 1.83 -3.75
C 0.60 0.79 -1.21
H -2.58 0.60 0.05
H -1.14 0.50 1.68
H 1.03 -1.56 1.40
C -0.17 0.26 1.22
O 2.35 -0.56 -0.05
C -0.75 -1.29 -0.77
H -2.15 -3.50 1.54
H -1.71 -1.40 2.72
H -1.03 -1.24 -1.82
H -1.54 2.02 -0.12
H -0.53 -3.50 0.87
H 3.95 0.56 0.57
H 0.18 -1.86 -0.72
C 0.70 1.46 1.64
N -2.15 1.07 -1.92
C 2.18 1.57 1.21
C 1.95 0.05 -1.26
H 0.74 -0.71 2.89
C -1.84 -2.08 -0.04
H 0.00 0.02 -3.15

C1CC[C@H]2CCCOC[C@@H]3CCNC[C@]23CC1, C15H27NO

Vibrational wavenumbers, cm⁻¹: 106, 117, 126, 140, 172, 209, 215, 236, 252, 262, 274, 290, 335, 345, 378, 383, 396, 425, 445, 482, 497, 505, 543, 568, 583, 654, 706, 774, 781, 800, 818, 829, 855, 866, 884, 909, 915, 921, 938, 943, 959, 972, 988, 1017, 1033, 1039, 1056, 1065, 1075, 1101, 1113, 1121, 1129, 1151, 1159, 1171, 1184, 1199, 1219, 1228, 1238, 1246, 1260, 1267, 1283, 1292, 1304, 1316, 1325, 1333, 1338, 1349, 1356, 1371, 1375, 1376, 1387, 1392, 1394, 1396, 1403, 1408, 1412, 1413, 1424, 1428, 1480, 1481, 1485, 1487, 1494, 1497, 1500, 1506, 1508, 1509, 1512, 1517, 1520, 2976, 3009, 3015, 3022, 3022, 3023, 3024, 3025, 3031, 3032, 3035, 3039, 3047, 3055, 3058, 3062, 3065, 3068, 3072, 3076, 3078, 3080, 3087, 3095, 3105, 3112, 3517
Zero-point energy: 1078.3 kJ/mol
Entropy at 298.15 K (vibrations below 60 cm^-1 counted as 60): 491.3 J/(mol K)
Rotational constants (GHz): 0.593, 0.500, 0.319

44
C1CC[C@H]2CCCOC[C@@H]3CCNC[C@]23CC1
H 2.48 -1.98 -2.96
H -1.41 1.82 2.66
H 2.49 1.92 -0.46
H 0.74 2.21 2.84
H 2.97 0.11 -1.38
H -3.47 -1.35 0.17
C -0.72 -1.09 -2.02
H -3.81 -0.30 2.37
C 1.55 -0.63 0.07
C -0.90 -0.55 -0.59
H -1.74 0.15 -0.66
C 0.56 1.49 -0.93
H 2.20 -0.26 0.86
C 0.45 -2.04 -2.28
H 3.21 -1.53 -0.87
C -1.37 1.53 1.61
H 0.52 -2.79 -1.48
C 1.05 1.78 1.89
H 1.61 -0.49 -3.14
O -2.57 0.87 1.27
H -1.35 -2.64 -0.22
C 1.32 2.89 0.88
H -0.02 -0.06 2.08
C 2.44 -0.82 -1.16
C -2.81 -0.35 1.93
C -2.73 -1.51 0.96
H 2.16 3.50 1.21
N 1.59 2.40 -0.46
H 0.23 -2.60 -3.19
H 1.23 -1.62 0.42
C 1.78 -1.32 -2.46
H 1.98 1.25 2.09
C -0.03 0.80 1.40
H -0.65 -0.26 -2.73
H 0.83 1.16 -1.94
H -1.66 -1.60 -2.27
H -0.37 2.06 -1.04
C 0.29 0.27 -0.03
H 0.46 3.56 0.81
H -2.10 -0.49 2.75
H -3.03 -2.42 1.48
H -0.63 -1.85 1.16
H -1.39 2.45 1.02
C -1.35 -1.70 0.35

C1CC[C@H]2CCCOC[C@@H]3CCNC[C@@]23CC1, C15H27NO

Vibrational wavenumbers, cm⁻¹: 71, 114, 133, 168, 174, 190, 192, 239, 263, 272, 292, 304, 315, 334, 355, 373, 407, 423, 437, 477, 497, 510, 551, 559, 579, 633, 680, 747, 793, 802, 811, 841, 864, 887, 894, 902, 917, 926, 947, 960, 972, 979, 1014, 1022, 1043, 1056, 1072, 1082, 1100, 1107, 1114, 1132, 1142, 1155, 1157, 1177, 1186, 1195, 1216, 1223, 1239, 1254, 1262, 1272, 1276, 1298, 1311, 1320, 1326, 1335, 1343, 1345, 1349, 1372, 1380, 1384, 1386, 1387, 1394, 1399, 1402, 1410, 1411, 1418, 1427, 1430, 1478, 1483, 1488, 1492, 1495, 1497, 1500, 1505, 1506, 1508, 1514, 1519, 1522, 2922, 2922, 2972, 2986, 3012, 3015, 3018, 3020, 3028, 3031, 3038, 3039, 3048, 3054, 3059, 3061, 3061, 3071, 3071, 3077, 3078, 3087, 3088, 3093, 3106, 3135, 3534
Zero-point energy: 1078.1 kJ/mol
Entropy at 298.15 K (vibrations below 60 cm^-1 counted as 60): 493.9 J/(mol K)
Rotational constants (GHz): 0.588, 0.484, 0.350

44
C1CC[C@H]2CCCOC[C@@H]3CCNC[C@@]23CC1
N -0.76 -1.80 1.98
C -1.75 -2.46 1.15
H 2.71 -0.09 0.71
H 1.95 0.64 2.91
H 1.69 2.32 3.27
H 3.04 1.09 -0.52
H 1.62 2.76 0.75
H 2.37 -0.01 -2.17
C -0.36 0.72 -3.28
H -0.68 1.96 0.50
H -3.06 -1.90 -0.46
H -0.53 2.28 2.85
C -0.15 -0.10 0.29
C 1.03 0.43 -0.59
H 1.10 -0.91 1.88
C 2.29 0.79 0.21
H -2.53 -0.33 -2.29
H -1.31 -3.26 0.54
C 0.47 -0.53 -2.99
H 1.06 -0.71 -3.90
H -0.35 0.57 3.18
H -0.19 -1.39 -2.91
C -1.97 0.25 -1.56
H -0.79 -1.51 -1.16
C -2.36 -1.42 0.22
C 1.47 1.55 2.53
H 0.68 1.38 -1.00
C 2.14 1.93 1.22
H -1.01 0.51 -4.14
O -1.15 1.20 -2.21
H 3.15 2.29 1.45
C 1.43 -0.44 -1.79
C 0.33 -1.26 1.19
H -2.68 0.85 -0.99
H -2.52 -2.90 1.78
C -0.06 1.36 2.48
H -0.39 -2.46 2.66
H 0.29 1.55 -3.54
C -1.27 -0.72 -0.59
H -1.76 0.88 1.34
H 1.68 -1.45 -1.47
C -0.71 1.06 1.13
H 0.79 -2.03 0.55
H -2.92 -0.70 0.82

CC(=O)Nc1ccnc(-c2ccc(F)cc2)n1, C12H10FN3O

Vibrational wavenumbers, cm⁻¹: 26, 30, 46, 79, 83, 85, 177, 185, 235, 245, 335, 336, 345, 409, 423, 453, 494, 518, 556, 576, 593, 643, 644, 682, 685, 743, 761, 812, 835, 837, 866, 876, 893, 979, 991, 996, 1008, 1014, 1021, 1034, 1061, 1106, 1113, 1130, 1172, 1228, 1259, 1265, 1304, 1317, 1332, 1358, 1393, 1408, 1443, 1469, 1481, 1495, 1547, 1558, 1614, 1628, 1648, 1656, 1778, 3054, 3127, 3177, 3180, 3210, 3211, 3224, 3226, 3269, 3614
Zero-point energy: 536.0 kJ/mol
Entropy at 298.15 K (vibrations below 60 cm^-1 counted as 60): 509.9 J/(mol K)
Rotational constants (GHz): 1.308, 0.196, 0.171

27
CC(=O)Nc1ccnc(-c2ccc(F)cc2)n1
H 2.60 2.61 -0.13
C -0.58 -0.14 -2.49
N 1.04 1.29 -1.45
N -0.24 -0.22 -0.13
H 0.68 1.29 -3.47
C 1.71 1.12 3.33
H 1.48 0.72 4.30
H -3.93 -3.96 -1.96
H -2.99 -3.90 -0.45
N -1.80 -1.64 -0.97
C -0.86 -0.65 -1.23
H -1.09 -0.49 -3.37
C -2.62 -2.30 -1.86
F 3.30 2.53 4.31
C 0.40 0.84 -2.53
H 0.30 -0.09 2.25
C 3.01 2.65 1.98
H 3.77 3.42 1.93
C 2.67 2.10 3.20
C 0.69 0.74 -0.29
C 1.38 1.21 0.93
O -2.62 -2.08 -3.05
C -3.52 -3.31 -1.20
C 1.06 0.68 2.18
C 2.36 2.20 0.84
H -4.34 -2.79 -0.71
H -1.85 -1.88 0.01